# Bond strengths, computed (isolated molecules, 298.15 K, some bonds left out, from a machine-learned potential, ±1.9 kJ/mol)

## CC(C)(C)C1NC1Cl

bond	radicals formed	bond dissociation enthalpy (kJ/mol)
C-H	CC(C)(C)[C]1NC1Cl + hydrogen atom ([H])	433.9
C-H	[CH2]C(C)(C)C1NC1Cl + hydrogen atom ([H])	429.5
C-H	CC(C)(C)C1N[C]1Cl + hydrogen atom ([H])	426.9
N-H	CC(C)(C)C1[N]C1Cl + hydrogen atom ([H])	405.4
C-C	tert-butyl radical (C[C](C)C) + ClC1[CH]N1	398.4
C-Cl	CC(C)(C)C1[CH]N1 + chlorine atom ([Cl])	374.7
C-C	methyl radical ([CH3]) + C[C](C)C1NC1Cl	357.5

## NCc1cc(CN)on1

bond	radicals formed	bond dissociation enthalpy (kJ/mol)
C-H	NCc1[c]c(CN)on1 + hydrogen atom ([H])	506.8
C-C	NCc1c[c]on1 + [CH2]N	432.7
N-H	[NH]Cc1cc(CN)no1 + hydrogen atom ([H])	424.6
N-H	[NH]Cc1cc(CN)on1 + hydrogen atom ([H])	424.3
C-C	[CH2]N + NCc1c[c]no1	423.1
C-H	N[CH]c1cc(CN)on1 + hydrogen atom ([H])	350.4
C-H	N[CH]c1cc(CN)no1 + hydrogen atom ([H])	339.1
C-N	amino radical ([NH2]) + [CH2]c1cc(CN)on1	319.4
C-N	[CH2]c1cc(CN)no1 + amino radical ([NH2])	305.0

## CN(C)c1ccoc1

bond	radicals formed	bond dissociation enthalpy (kJ/mol)
C-H	CN(C)c1[c]occ1 + hydrogen atom ([H])	500.6
C-H	CN(C)c1[c]coc1 + hydrogen atom ([H])	499.9
C-H	CN(C)c1c[c]oc1 + hydrogen atom ([H])	498.9
C-N	C[N]C + [c]1ccoc1	419.0
C-H	[CH2]N(C)c1ccoc1 + hydrogen atom ([H])	383.4
C-N	methyl radical ([CH3]) + C[N]c1ccoc1	286.6

## CN(C)c1cnsc1

bond	radicals formed	bond dissociation enthalpy (kJ/mol)
C-H	CN(C)c1[c]snc1 + hydrogen atom ([H])	489.2
C-H	CN(C)c1[c]nsc1 + hydrogen atom ([H])	457.6
C-N	C[N]C + [c]1cnsc1	406.9
C-H	[CH2]N(C)c1cnsc1 + hydrogen atom ([H])	382.7
C-N	methyl radical ([CH3]) + C[N]c1cnsc1	290.2

## CC(=O)OCC#CCN

bond	radicals formed	bond dissociation enthalpy (kJ/mol)
C-C	[CH2]OC(C)=O + [C]#CCN	505.0
C-C	[C]#CCOC(C)=O + [CH2]N	491.7
N-H	CC(=O)OCC#CC[NH] + hydrogen atom ([H])	423.8
C-O	acetyl radical (C[C]=O) + NCC#CC[O]	418.5
C-H	[CH2]C(=O)OCC#CCN + hydrogen atom ([H])	412.7
C-C	methyl radical ([CH3]) + NCC#CCO[C]=O	394.9
C-H	CC(=O)O[CH]C#CCN + hydrogen atom ([H])	366.1
C-H	CC(=O)OCC#C[CH]N + hydrogen atom ([H])	340.4
C-O	CC([O])=O + [CH2]C#CCN	311.6
C-N	[CH2]C#CCOC(C)=O + amino radical ([NH2])	309.3

## NCc1nc(N)co1

bond	radicals formed	bond dissociation enthalpy (kJ/mol)
C-H	NCc1nc(N)[c]o1 + hydrogen atom ([H])	486.3
C-N	NCc1n[c]co1 + amino radical ([NH2])	459.6
C-C	[CH2]N + Nc1co[c]n1	439.2
N-H	[NH]Cc1nc(N)co1 + hydrogen atom ([H])	421.6
N-H	[NH]c1coc(CN)n1 + hydrogen atom ([H])	362.4
C-H	N[CH]c1nc(N)co1 + hydrogen atom ([H])	328.4
C-N	amino radical ([NH2]) + [CH2]c1nc(N)co1	298.8

## NC(=O)N[N+](=O)[O-]

bond	radicals formed	bond dissociation enthalpy (kJ/mol)
N-H	[NH]C(=O)N[N+](=O)[O-] + hydrogen atom ([H])	485.3
N-H	NC(=O)[N][N+](=O)[O-] + hydrogen atom ([H])	446.4
C-N	amino radical ([NH2]) + O=[C]N[N+](=O)[O-]	431.4
C-N	N[C]=O + [NH][N+](=O)[O-]	389.6
N-N	[NH]C(N)=O + O=[N+][O-]	210.0

## CN=NCO

bond	radicals formed	bond dissociation enthalpy (kJ/mol)
C-H	[CH2]N=NCO + hydrogen atom ([H])	375.6
C-O	[CH2]N=NC + hydroxyl radical ([OH])	362.1
C-H	CN=N[CH]O + hydrogen atom ([H])	312.6
C-N	methyl radical ([CH3]) + [N]=NCO	233.6
C-N	CN=[N] + [CH2]O	230.9